Isomers (computed, gas phase, 298.15 K):

C12H11NO3 (±3 kJ/mol)

isomer: ΔH relative to the lowest isomer listed (kJ/mol)
C=CCC(=O)/C=C/c1ccc([N+](=O)[O-])cc1: 326
CC(=O)CC=C=Cc1ccc([N+](=O)[O-])cc1: 360
CC(=O)O/C=C(\O)Cc1ccc(C#N)cc1: 0

C6H13NO2 (±0.8 kJ/mol)

CN(C)[C@H]1C[C@H](O)CO1: 10
CN(C)[C@H]1C[C@@H](O)CO1: 0

C11H19N4O5PS (±1.3 kJ/mol)

CO[C@H]1[C@H]([P@@](CN)[C@H](O)OC)[C@H]1S(=O)(=O)Nc1ccncn1: 7
CO[C@H]1[C@H]([P@](CN)[C@@H](O)OC)[C@H]1S(=O)(=O)Nc1ccncn1: 14
CO[C@H]1[C@@H]([P@](CN)[C@H](O)OC)[C@H]1S(=O)(=O)Nc1ccncn1: 29
CO[C@H]1[C@H]([P@@](CN)[C@H](O)OC)[C@@H]1S(=O)(=O)Nc1ccncn1: 0

C9H9N (±0.8 kJ/mol)

C#CCC(=C)/C=C\CC#N: 15
C#CCC(=C)/C=C/CC#N: 0

C6H4N2O3 (±2 kJ/mol)

CC(=O)Oc1cc(C#N)no1: 0
COC(=O)c1cc(C#N)no1: 14

C9H14O4 (±1 kJ/mol)

CC(=O)O[C@H]1CC[C@@H](CC(=O)O)C1: 0
CC(=O)O[C@H]1CC[C@H](CC(=O)O)C1: 0